Proton affinities, computed (gas phase, 298.15 K, machine-learned potential, ±0.02 eV)

CN(C)C(N)CCCl

ion formed,atom,proton affinity (eV)
C[NH+](C)C(N)CCCl,N,10.074
CN(C)C([NH3+])CCCl,N,9.719

CN(C)CC(N)C(N)=O

ion formed,atom,proton affinity (eV)
C[NH+](C)CC(N)C(N)=O,N,10.328
CN(C)CC([NH3+])C(N)=O,N,9.896

CN(C)CC(N)CC#N

ion formed,atom,proton affinity (eV)
C[NH+](C)CC(N)CC#N,N,10.046
CN(C)CC([NH3+])CC#N,N,9.657
CN(C)CC(N)CC#[NH+],N,8.590